Geometry and vibrations of C[Si](C)(C)/C(=C/CF)C1CC1, C9H17FSi, calculated (gas phase, Å, at the energy minimum)

28
C[Si](C)(C)/C(=C/CF)C1CC1
H 0.4434 0.0806 3.2142
C 0.5204 0.4255 -2.4693
H 2.3071 -1.8292 2.3100
H -0.9807 -2.2696 -1.4332
H -0.9398 1.9055 1.1577
H 2.3555 -2.2848 -0.1780
H -2.8081 1.5110 -0.5258
C -2.0152 1.6051 -1.2685
C 2.0641 -1.0210 1.6362
C 0.7732 -1.1054 0.8672
H -2.4754 -1.6069 -0.7686
H -0.7985 1.3100 3.5326
H 1.1248 1.3107 -2.2668
H -2.4820 1.6283 -2.2546
C -1.6789 -1.4331 -1.4931
C 2.0942 -1.2936 0.1600
C -0.3495 1.0475 1.4619
H -1.5210 2.5658 -1.1166
C 0.0482 1.0419 2.9012
C -0.0649 0.0953 0.5562
H 2.4304 -0.4873 -0.4745
H -2.1228 -1.4428 -2.4898
H 2.3874 -0.0425 1.9581
F 1.0384 2.0025 3.1297
H 0.2086 -2.0209 1.0013
H 0.0579 0.5547 -3.4498
H 1.1867 -0.4348 -2.5270
Si -0.8035 0.1874 -1.1708

Vibrational wavenumbers, cm⁻¹: 25, 34, 87, 95, 126, 157, 170, 180, 181, 193, 206, 216, 230, 252, 299, 344, 386, 481, 590, 632, 678, 680, 700, 704, 767, 768, 802, 824, 849, 860, 865, 891, 896, 931, 1004, 1014, 1045, 1059, 1094, 1123, 1134, 1172, 1210, 1228, 1274, 1285, 1286, 1293, 1342, 1398, 1421, 1458, 1462, 1463, 1470, 1471, 1474, 1480, 1513, 1524, 1664, 3026, 3027, 3028, 3069, 3106, 3108, 3109, 3112, 3115, 3121, 3136, 3139, 3143, 3148, 3154, 3230, 3243
Zero-point energy: 625 kJ/mol
Entropy at 298.15 K (vibrations below 60 cm^-1 counted as 60): 503.6 J/(mol K)
Rotational constants (GHz): 1.193, 0.639, 0.503